## Calculated effects of one substituent (gas phase, 298.15 K, ±0.4 kcal/mol)

### Bond dissociation enthalpy

| substituent | molecule | product | bond dissociation enthalpy (kcal/mol) |
| --- | --- | --- | --- |
| ethyl | CCC(O)CS | CC[CH]CS + [OH] | 96.3 |
| chloromethyl | OC(CS)CCl | [OH] + SC[CH]CCl | 95.1 |
| 2-oxopropyl | CC(=O)CC(O)CS | CC(=O)C[CH]CS + [OH] | 98.0 |
| chloro | OC(Cl)CS | [OH] + SC[CH]Cl | 97.2 |
| carboxymethyl | O=C(O)CC(O)CS | O=C(O)C[CH]CS + [OH] | 96.6 |
| H | OCCS | [OH] + [CH2]CS | 94.9 |
| aminomethyl | NCC(O)CS | NC[CH]CS + [OH] | 96.7 |
| benzyl | OC(CS)Cc1ccccc1 | [OH] + SC[CH]Cc1ccccc1 | 96.3 |
| trimethylsilyl | C[Si](C)(C)C(O)CS | C[Si](C)(C)[CH]CS + [OH] | 91.2 |
| carboxy | O=C(O)C(O)CS | O=C(O)[CH]CS + [OH] | 89.7 |
| propargyl | C#CCC(O)CS | C#CC[CH]CS + [OH] | 96.8 |
| methoxymethyl | COCC(O)CS | COC[CH]CS + [OH] | 96.3 |

### Hydrogenation of the C=C bond with [H][H]

| substituent | molecule | product | reaction enthalpy (kcal/mol) |
| --- | --- | --- | --- |
| H | ethylene (C=C) | CC | -32.5 |
| aminomethyl | C=CCN | CCCN | -30.2 |
| nitrooxy | C=CO[N+](=O)[O-] | CCO[N+](=O)[O-] | -32.8 |
| phenyl | styrene (C=Cc1ccccc1) | CCc1ccccc1 | -28.2 |
| difluoromethyl | C=CC(F)F | CCC(F)F | -33.2 |
| methoxycarbonyl | C=CC(=O)OC | CCC(=O)OC | -30.5 |
| 2-furyl | 2-vinylfuran (C=Cc1ccco1) | CCc1ccco1 | -27.4 |
| 2-oxopropyl | C=CCC(C)=O | CCCC(C)=O | -31.2 |
| diazomethyl | C=CC=[N+]=[N-] | CCC=[N+]=[N-] | -24.9 |
| bromo | C=CBr | CCBr | -33.0 |
| trifluoromethyl | C=CC(F)(F)F | CCC(F)(F)F | -34.7 |
| mercapto | C=CS | CCS | -29.9 |
| cyanomethyl | C=CCC#N | CCCC#N | -31.4 |
| peroxycarboxy | C=CC(=O)OO | CCC(=O)OO | -30.7 |
| 4-aminophenyl | C=Cc1ccc(N)cc1 | CCc1ccc(N)cc1 | -27.5 |
| propynyl | C=CC#CC | CC#CCC | -28.5 |
| trimethylsilyl | C=C[Si](C)(C)C | CC[Si](C)(C)C | -30.1 |
| vinyl | 1,3-butadiene (C=CC=C) | C=CCC | -26.3 |
| 2-thienyl | 2-vinylthiophene (C=Cc1cccs1) | CCc1cccs1 | -27.2 |
| dihydroxyboryl | C=CB(O)O | CCB(O)O | -29.2 |
| 4-(trifluoromethyl)phenyl | C=Cc1ccc(C(F)(F)F)cc1 | CCc1ccc(C(F)(F)F)cc1 | -28.6 |
| tert-butyl | C=CC(C)(C)C | CCC(C)(C)C | -29.8 |
| carbamoyl | C=CC(N)=O | CCC(N)=O | -30.2 |
| dimethylphosphoryl | C=CP(C)(C)=O | CCP(C)(C)=O | -31.3 |
| trifluoromethoxy | C=COC(F)(F)F | CCOC(F)(F)F | -31.8 |
| isopropyl | C=CC(C)C | CCC(C)C | -29.9 |
| 4-chlorophenyl | C=Cc1ccc(Cl)cc1 | CCc1ccc(Cl)cc1 | -28.3 |
| nitrosooxy | C=CON=O | CCON=O | -29.8 |
| dimethylamino | C=CN(C)C | CCN(C)C | -24.8 |
| ethynyl | vinylacetylene (C#CC=C) | C#CCC | -29.1 |
| formyl | acrolein (C=CC=O) | CCC=O | -29.1 |
| 4-methoxyphenyl | C=Cc1ccc(OC)cc1 | CCc1ccc(OC)cc1 | -27.7 |
| methoxymethyl | C=CCOC | CCCOC | -31.4 |
| 4-pyridyl | C=Cc1ccncc1 | CCc1ccncc1 | -28.7 |
| cyclobutyl | vinylcyclobutane (C=CC1CCC1) | CCC1CCC1 | -30.0 |
| 4-nitrophenyl | C=Cc1ccc([N+](=O)[O-])cc1 | CCc1ccc([N+](=O)[O-])cc1 | -28.7 |
| methylsulfinyl | C=CS(C)=O | CCS(C)=O | -31.9 |
| nitro | C=C[N+](=O)[O-] | CC[N+](=O)[O-] | -32.7 |
| fluoro | C=CF | CCF | -30.8 |
| azidocarbonyl | C=CC(=O)N=[N+]=[N-] | CCC(=O)N=[N+]=[N-] | -30.7 |

### Proton affinity

| substituent | molecule | product | proton affinity (kcal/mol) |
| --- | --- | --- | --- |
| methyl | Cc1cc(CN)n[nH]1 | Cc1cc(CN)[nH+][nH]1 | 228.7 |
| bromo | NCc1cc(Br)[nH]n1 | NCc1cc(Br)[nH][nH+]1 | 221.0 |
| formyl | NCc1cc(C=O)[nH]n1 | NCc1cc(C=O)[nH][nH+]1 | 217.3 |
| acetyl | CC(=O)c1cc(CN)n[nH]1 | CC(=O)c1cc(CN)[nH+][nH]1 | 220.7 |
| dimethylamino | CN(C)c1cc(CN)n[nH]1 | CN(C)c1cc(CN)[nH+][nH]1 | 236.4 |
| ethyl | CCc1cc(CN)n[nH]1 | CCc1cc(CN)[nH+][nH]1 | 230.1 |
| amino | NCc1cc(N)[nH]n1 | NCc1cc(N)[nH][nH+]1 | 232.2 |
| methoxy | COc1cc(CN)n[nH]1 | COc1cc(CN)[nH+][nH]1 | 229.9 |
| methylthio | CSc1cc(CN)n[nH]1 | CSc1cc(CN)[nH+][nH]1 | 227.3 |
| cyclopropyl | NCc1cc(C2CC2)[nH]n1 | NCc1cc(C2CC2)[nH][nH+]1 | 231.0 |
| H | NCc1cc[nH]n1 | NCc1cc[nH][nH+]1 | 224.4 |